## Reaction energies, calculated (gas phase, 298.15 K, ±3 kJ/mol)

| reaction | type | reaction enthalpy (kJ/mol) | ΔG (kJ/mol) |
| --- | --- | --- | --- |
| CN(C=O)CCCO + ClCl (chlorine) = O=CN(CCl)CCCO + Cl (hydrogen chloride) | chlorination of a saturated carbon | -113.7 | -112.6 |